# Conformers of C#C[C@@H](Cl)OC(=O)c1nn[nH]n1 (computed, isolated molecules, atoms numbered as in the SMILES, hydrogens last, machine-learned potential, ±0.1 kcal/mol)

conformer,shape,ΔE (kcal/mol)
1,C2-C3-O5-C6 154°; C3-O5-C6-O7 -2°; O5-C6-C8-N9 0°,0.00
2,C2-C3-O5-C6 154°; C3-O5-C6-O7 -3°; O5-C6-C8-N9 178°,0.06
3,C2-C3-O5-C6 89°; C3-O5-C6-O7 0°; O5-C6-C8-N9 178°,1.39
4,C2-C3-O5-C6 -57°; C3-O5-C6-O7 -1°; O5-C6-C8-N9 -2°,2.14